**Reaction energies, computed (isolated molecules, 298.15 K, from a machine-learned potential, ±1.9 kJ/mol)**

reaction: heat of reaction (kJ/mol)
- CN=CS(C)=O + chlorine, ClCl ⇌ CN=CS(=O)CCl + hydrogen chloride, Cl: -101.8
- CN=CS(C)=O + hydrogen, [H][H] ⇌ CNCS(C)=O: -109.0
- CN=CSC + hydrogen peroxide, OO ⇌ CN=CS(C)=O + water, O: -182.8
- CN=CSC + hydrogen, [H][H] ⇌ CNCSC: -72.3
- CN=C[SiH3] + chlorine, ClCl ⇌ [SiH3]C=NCCl + hydrogen chloride, Cl: -124.7
- CN=C[SiH3] + hydrogen, [H][H] ⇌ CNC[SiH3]: -103.6
- CN=C[Si](C)(C)C + hydrogen, [H][H] ⇌ CNC[Si](C)(C)C: -91.6
- CN=C[Si](C)(C)C + chlorine, ClCl ⇌ C[Si](C)(C)C=NCCl + hydrogen chloride, Cl: -118.1